Bonds broken and formed, calculated (isolated molecules, 298.15 K, bond dissociation enthalpies in kcal/mol, from a machine-learned potential, ±0.5 kcal/mol)

C=CCCC(C)C#N + O (water) → N#CO + C=CCCCC
Broken: C-C in C=CCCC(C)C#N 120.4, O-H in O (water) 118.6
Formed: C-O in N#CO 117.6, C-H in C=CCCCC 98.6
ΔH = 239.0 - 216.2 = 22.8 kcal/mol

CC#CC(C#N)CC + N (ammonia) → N#CN + CC#CCCC
Broken: C-C in CC#CC(C#N)CC 106.1, N-H in N (ammonia) 107.2
Formed: C-N in N#CN 116.9, C-H in CC#CCCC 88.9
ΔH = 213.3 - 205.8 = 7.5 kcal/mol